**Interaction energies (calculated, gas phase, molecules kept rigid in the shapes that they have in contact, zero with the same shapes far apart, machine-learned potential, ±0.4 kJ/mol)**

**CF and NN, C···N**

{"distance_angstrom": 3.01, "interaction_energy_kj_per_mol": -5.5}
{"distance_angstrom": 3.21, "interaction_energy_kj_per_mol": -14.5}
{"distance_angstrom": 3.41, "interaction_energy_kj_per_mol": -16.5}
{"distance_angstrom": 3.61, "interaction_energy_kj_per_mol": -15.4}
{"distance_angstrom": 3.81, "interaction_energy_kj_per_mol": -13.3}
{"distance_angstrom": 4.11, "interaction_energy_kj_per_mol": -10.0}
{"distance_angstrom": 4.41, "interaction_energy_kj_per_mol": -7.3}
{"distance_angstrom": 4.91, "interaction_energy_kj_per_mol": -4.3}
{"distance_angstrom": 5.41, "interaction_energy_kj_per_mol": -2.6}
{"distance_angstrom": 6.41, "interaction_energy_kj_per_mol": -1.1}
{"distance_angstrom": 7.41, "interaction_energy_kj_per_mol": -0.5}
{"distance_angstrom": 9.41, "interaction_energy_kj_per_mol": -0.2}

**CCCC and CCCC, C···C**

{"distance_angstrom": 3.43, "interaction_energy_kj_per_mol": -3.9}
{"distance_angstrom": 3.63, "interaction_energy_kj_per_mol": -8.0}
{"distance_angstrom": 3.83, "interaction_energy_kj_per_mol": -8.9}
{"distance_angstrom": 4.03, "interaction_energy_kj_per_mol": -8.4}
{"distance_angstrom": 4.23, "interaction_energy_kj_per_mol": -7.3}
{"distance_angstrom": 4.53, "interaction_energy_kj_per_mol": -5.5}
{"distance_angstrom": 4.83, "interaction_energy_kj_per_mol": -4.0}
{"distance_angstrom": 5.33, "interaction_energy_kj_per_mol": -2.3}
{"distance_angstrom": 5.83, "interaction_energy_kj_per_mol": -1.4}
{"distance_angstrom": 6.83, "interaction_energy_kj_per_mol": -0.6}
{"distance_angstrom": 7.83, "interaction_energy_kj_per_mol": -0.3}
{"distance_angstrom": 9.83, "interaction_energy_kj_per_mol": -0.1}